Geometry and vibrations, calculated (isolated molecules, Å, at the energy minimum):

CP(C)[C@H]1CCC[C@H]1O[C@]12CCC[C@H]1[C@H](S)C2, C14H25OPS

42
C14H25OPS
C 2.507 -0.592 -3.624
P 1.528 0.269 -2.325
C 0.111 0.799 -3.378
C 0.751 -1.213 -1.548
C 1.743 -2.224 -0.950
C 0.924 -3.021 0.096
C -0.446 -2.319 0.179
C -0.174 -0.920 -0.365
O 0.563 -0.186 0.610
C -0.125 0.824 1.298
C 0.706 1.226 2.510
C -0.307 1.725 3.540
C -1.488 0.764 3.362
C -1.575 0.576 1.853
C -2.059 1.825 1.072
S -3.397 1.405 -0.069
C -0.652 2.015 0.462
H 1.912 -1.334 -4.162
H 3.367 -1.084 -3.173
H 2.878 0.145 -4.336
H -0.711 1.154 -2.756
H -0.254 -0.019 -4.003
H 0.424 1.622 -4.020
H 0.146 -1.718 -2.311
H 2.175 -2.864 -1.717
H 2.559 -1.690 -0.463
H 0.815 -4.066 -0.189
H 1.422 -2.998 1.062
H -0.844 -2.288 1.192
H -1.180 -2.815 -0.459
H -1.079 -0.384 -0.658
H 1.199 0.324 2.879
H 1.474 1.955 2.255
H 0.089 1.733 4.554
H -0.616 2.747 3.304
H -2.419 1.134 3.794
H -1.255 -0.192 3.835
H -2.063 -0.347 1.547
H -2.385 2.635 1.721
H -3.469 2.591 -0.686
H -0.620 1.835 -0.610
H -0.174 2.972 0.675

Frequencies (harmonic, cm-1): 26, 34, 48, 71, 80, 111, 113, 156, 166, 188, 193, 209, 215, 221, 237, 240, 283, 314, 323, 335, 375, 419, 429, 489, 547, 571, 601, 644, 685, 691, 721, 724, 772, 823, 824, 835, 843, 854, 872, 877, 890, 907, 910, 917, 932, 952, 961, 961, 962, 982, 995, 1011, 1026, 1037, 1053, 1058, 1086, 1107, 1123, 1146, 1163, 1171, 1200, 1219, 1223, 1237, 1250, 1250, 1257, 1271, 1282, 1288, 1291, 1306, 1314, 1324, 1325, 1330, 1336, 1341, 1350, 1358, 1363, 1405, 1464, 1468, 1470, 1478, 1482, 1483, 1486, 1492, 1495, 1512, 1515, 2695, 2996, 3017, 3020, 3038, 3041, 3045, 3050, 3054, 3059, 3063, 3071, 3087, 3093, 3096, 3099, 3104, 3105, 3106, 3107, 3112, 3119, 3123, 3126, 3136
Zero-point energy: 963 kJ/mol
Entropy at 298.15 K (vibrations below 60 cm^-1 counted as 60): 583.5 J/(mol K)
Rotational constants (GHz): 0.547, 0.269, 0.233

CP(C)[C@H]1CCC[C@H]1O[C@]12CCC[C@H]1[C@@H](S)C2, C14H25OPS

42
C14H25OPS
C -0.799 2.693 -1.343
P -0.126 1.212 -2.194
C 0.587 2.046 -3.671
C 1.442 0.874 -1.271
C 2.236 2.017 -0.636
C 3.277 1.267 0.199
C 2.524 0.039 0.750
C 1.246 -0.100 -0.105
O 0.095 0.327 0.623
C -0.712 -0.708 1.134
C -0.059 -1.653 2.136
C -0.971 -2.881 2.115
C -1.350 -3.032 0.633
C -1.457 -1.612 0.088
C -2.749 -0.807 0.387
S -4.332 -1.629 0.632
C -2.062 -0.112 1.580
H -1.103 2.423 -0.334
H -0.079 3.510 -1.295
H -1.676 3.033 -1.894
H 1.235 2.882 -3.402
H 1.156 1.330 -4.263
H -0.226 2.422 -4.292
H 2.093 0.374 -2.000
H 1.584 2.598 0.018
H 2.680 2.693 -1.365
H 4.096 0.947 -0.447
H 3.706 1.880 0.991
H 2.229 0.188 1.787
H 3.135 -0.862 0.706
H 1.085 -1.119 -0.461
H 0.045 -1.197 3.122
H 0.937 -1.932 1.783
H -1.861 -2.695 2.720
H -0.490 -3.771 2.517
H -2.260 -3.611 0.480
H -0.543 -3.547 0.109
H -1.132 -1.522 -0.947
H -2.938 -0.103 -0.423
H -3.979 -2.353 1.701
H -2.090 0.975 1.581
H -2.396 -0.484 2.547

Frequencies (harmonic, cm-1): 23, 34, 55, 72, 83, 107, 142, 162, 191, 198, 205, 208, 217, 228, 236, 264, 278, 302, 329, 360, 395, 440, 467, 480, 521, 547, 595, 635, 666, 690, 707, 725, 787, 801, 819, 827, 839, 860, 872, 885, 892, 900, 910, 916, 928, 939, 965, 970, 971, 988, 996, 1004, 1014, 1043, 1064, 1074, 1095, 1106, 1136, 1143, 1166, 1171, 1207, 1216, 1232, 1244, 1250, 1254, 1268, 1276, 1285, 1288, 1306, 1307, 1310, 1323, 1327, 1333, 1345, 1346, 1350, 1353, 1359, 1398, 1466, 1470, 1474, 1478, 1481, 1485, 1487, 1495, 1495, 1512, 1514, 2693, 3002, 3025, 3031, 3040, 3040, 3044, 3046, 3049, 3053, 3064, 3068, 3081, 3093, 3095, 3097, 3102, 3107, 3107, 3111, 3113, 3120, 3122, 3134, 3142
Zero-point energy: 964 kJ/mol
Entropy at 298.15 K (vibrations below 60 cm^-1 counted as 60): 578.0 J/(mol K)
Rotational constants (GHz): 0.589, 0.266, 0.209